Distorted molecules: calculated positions (Å) and forces (eV/Å, ±0.009); atoms in the order of the SMILES, hydrogens last

N/C=C/C=N\C(F)F:

Energy above the relaxed shape: 1.326 eV

atom x y z Fx Fy Fz
N1 1.947 -1.559 1.251 1.128 -1.039 2.795
C2 1.231 -1.214 0.204 0.977 -1.686 -2.651
C3 0.294 -0.303 0.076 -0.814 2.169 3.438
C4 -0.266 -0.068 -1.148 -6.585 6.259 -0.176
N5 -1.345 0.885 -1.442 4.888 -2.843 0.508
C6 -1.672 1.820 -0.388 0.602 -3.011 -0.821
F7 -2.511 2.705 -0.924 0.028 0.393 0.658
F8 -2.317 1.043 0.544 -0.756 0.757 0.679
H9 1.633 -1.219 2.176 0.541 -0.485 -1.006
H10 2.504 -2.430 1.242 -0.800 1.173 0.033
H11 1.463 -1.721 -0.739 0.284 -0.177 0.451
H12 -0.001 0.258 1.005 0.046 -0.476 -1.191
H13 0.014 -0.598 -1.963 0.691 -1.676 -2.411
H14 -0.814 2.241 0.139 -0.232 0.644 -0.308

C=C[C@H](C#CC)OC/C=C/C(C)C:

Energy above the relaxed shape: 11.016 eV

atom x y z Fx Fy Fz
C1 -2.848 3.034 0.685 4.991 -4.235 -1.066
C2 -2.613 1.700 0.273 -7.656 3.496 2.374
C3 -1.434 1.089 -0.196 7.079 1.110 7.382
C4 -0.122 2.153 -0.074 -13.672 -15.257 1.592
C5 0.514 3.016 -0.260 13.157 16.144 -0.286
C6 1.706 4.051 -0.009 0.335 -8.098 -8.203
O7 -1.597 0.646 -1.337 -0.203 -3.975 -9.070
C8 -0.530 -0.322 -2.050 1.642 10.448 -0.004
C9 -0.179 -1.257 -1.208 -5.473 -8.869 0.516
C10 0.874 -1.595 -0.652 9.241 1.006 6.642
C11 1.312 -2.888 0.523 0.253 1.733 -8.290
C12 1.657 -2.209 1.749 -2.857 -8.077 1.183
C13 0.168 -3.833 0.290 1.528 -0.284 5.924
H14 -1.938 3.596 0.934 -0.440 0.148 -0.612
H15 -3.709 3.397 1.063 -2.930 0.706 0.826
H16 -3.739 1.060 0.274 3.745 1.406 -0.359
H17 -1.022 0.305 0.583 -1.054 0.783 -0.970
H18 1.537 4.940 0.333 -1.132 4.731 2.566
H19 2.569 3.401 0.279 -0.791 1.207 0.440
H20 1.950 4.192 -1.260 -0.161 0.224 3.363
H21 0.734 0.442 -1.938 -3.554 -1.380 -0.983
H22 -0.893 -0.377 -3.034 -0.379 -0.434 -0.847
H23 -0.809 -2.232 -1.172 -0.262 1.586 -0.212
H24 1.648 -0.651 -0.499 -1.159 -2.282 -0.727
H25 2.277 -3.290 -0.068 -1.913 0.743 1.639
H26 0.932 -1.731 2.237 -3.451 1.426 1.802
H27 2.335 -1.581 1.661 6.649 5.396 -1.189
H28 2.003 -3.083 2.337 0.093 0.862 0.608
H29 -0.004 -4.181 -0.617 -0.849 -0.360 -4.573
H30 -0.673 -3.471 0.837 -1.041 0.286 -0.184
H31 0.370 -4.794 0.761 0.267 -0.190 0.713